Electron affinities of radicals, computed (isolated molecules, 298.15 K, from a machine-learned potential, ±2 kJ/mol)

{"radical": "CO[CH]C(=O)CC(C)(C)C", "anion": "CO[CH-]C(=O)CC(C)(C)C", "electron_affinity_kj_per_mol": 148.9}
{"radical": "COCC(=O)[CH]C(C)(C)C", "anion": "COCC(=O)[CH-]C(C)(C)C", "electron_affinity_kj_per_mol": 189.4}
{"radical": "CO[CH]C(=O)CC#N", "anion": "CO[CH-]C(=O)CC#N", "electron_affinity_kj_per_mol": 193.5}
{"radical": "COC(=O)CC(=O)[CH][Si](C)(C)C", "anion": "COC(=O)CC(=O)[CH-][Si](C)(C)C", "electron_affinity_kj_per_mol": 239.3}
{"radical": "COC(=O)[CH]C(=O)C[Si](C)(C)C", "anion": "COC(=O)[CH-]C(=O)C[Si](C)(C)C", "electron_affinity_kj_per_mol": 276.2}
{"radical": "COCC(=O)[CH]C#N", "anion": "COCC(=O)[CH-]C#N", "electron_affinity_kj_per_mol": 284.0}
{"radical": "COC(=O)[CH]C(=O)C[N+](=O)[O-]", "anion": "COC(=O)[CH-]C(=O)C[N+](=O)[O-]", "electron_affinity_kj_per_mol": 330.2}